**Computed enthalpies of isomers (gas phase, 298.15 K, machine-learned potential, ±0.009 eV)**

C9H15N:

isomer: enthalpy above the lowest of these (eV)
CC(C)(C)[C@@H]1CC[C@@H]1C#N: 0.104
CC(C)(C)[C@@H]1CC[C@H]1C#N: 0.000

C11H19NOS2:

C1CN[C@@H]2COC[C@H]3CCSC[C@@]32SC1: 0.151
C1CN[C@@H]2COC[C@@H]3CCSC[C@]32SC1: 0.024
C1CN[C@@H]2COC[C@H]3CCSC[C@]32SC1: 0.024
C1CN[C@@H]2COC[C@@H]3CCSC[C@@]32SC1: 0.000

C4H9NO3:

N[C@@H](O)[C@H](O)CC=O: 0.000
N[C@@H](O)[C@@H](O)CC=O: 0.007